# Vibrations of CC#C/C=C/C=C/C=C\N(C)C, C11H15N (calculated, gas phase, harmonic)

Vibrational wavenumbers, cm⁻¹: 6, 36, 42, 64, 82, 114, 152, 189, 206, 221, 246, 264, 282, 301, 326, 377, 443, 448, 459, 528, 556, 740, 781, 812, 824, 848, 880, 934, 963, 1010, 1044, 1053, 1057, 1089, 1128, 1141, 1170, 1176, 1204, 1226, 1275, 1301, 1317, 1330, 1341, 1414, 1419, 1450, 1459, 1489, 1491, 1492, 1492, 1503, 1519, 1533, 1621, 1652, 1680, 2286, 2984, 2988, 3045, 3084, 3091, 3116, 3121, 3132, 3136, 3141, 3151, 3152, 3159, 3172, 3201
Zero-point energy: 605 kJ/mol
Entropy at 298.15 K (vibrations below 60 cm^-1 counted as 60): 508.1 J/(mol K)
Rotational constants (GHz): 3.218, 0.221, 0.208